Isomers (calculated, isolated molecules, 298.15 K, ±0.009 eV):

**C10H13NO**

isomer: relative enthalpy (eV)
C/N=C(/C)c1ccc(OC)cc1: 0.062
C/N=C(\C)c1ccc(OC)cc1: 0.000

**C8H10Si**

[SiH3]/C=C\c1ccccc1: 0.098
[SiH3]/C=C/c1ccccc1: 0.000